Computed geometry and vibrations (isolated molecules, Å, at the energy minimum)

**NCC[C@@H](CC=O)c1ccco1, C9H13NO2**

Vibrational wavenumbers, cm⁻¹: 46, 69, 84, 88, 113, 153, 201, 252, 266, 308, 318, 353, 431, 500, 550, 610, 700, 746, 751, 776, 815, 825, 876, 889, 899, 911, 943, 979, 1005, 1026, 1048, 1063, 1098, 1109, 1133, 1172, 1181, 1217, 1237, 1265, 1281, 1287, 1332, 1335, 1378, 1397, 1422, 1423, 1433, 1469, 1492, 1532, 1553, 1643, 1656, 1777, 2943, 3003, 3029, 3031, 3060, 3080, 3095, 3107, 3256, 3267, 3291, 3503, 3592
Zero-point energy: 132.5 kcal/mol
Entropy at 298.15 K (vibrations below 60 cm^-1 counted as 60): 456.9 J/(mol K)
Rotational constants (GHz): 1.809, 0.521, 0.468

25
NCC[C@@H](CC=O)c1ccco1
C 1.3759 -1.3181 1.5069
H 0.7349 0.6058 -2.0282
H 3.0514 -0.3807 2.2234
C -3.1569 0.0059 -1.6194
O 3.3882 -0.3890 -1.0199
H 1.9747 -1.7293 0.6946
H -0.6348 -0.6186 1.8214
H 0.9770 -1.0642 -1.5081
C -2.1599 1.5949 -0.4217
H -3.7577 -0.6635 -2.2061
C 2.4407 0.3412 -0.8540
C 0.0417 0.2453 -0.0221
H 1.6733 0.1505 2.9039
H -1.9459 2.5111 0.0999
H 2.5825 1.3672 -0.4727
N 2.0859 -0.1513 2.0307
H 1.2494 -2.1185 2.2430
H 0.3717 1.1477 0.4961
C -3.3565 1.2530 -1.1344
C 1.0177 -0.0257 -1.1805
C -1.3281 0.5280 -0.5283
C 0.0063 -0.9119 0.9857
H -4.2390 1.8531 -1.2646
O -1.9268 -0.4564 -1.2609
H -0.4657 -1.7767 0.5152

**Nc1ccc([C@@H](C[SiH3])CC=O)cc1, C10H15NOSi**

Vibrational wavenumbers, cm⁻¹: 34, 48, 64, 78, 120, 139, 162, 184, 202, 231, 274, 281, 373, 409, 418, 421, 503, 537, 548, 602, 638, 653, 678, 702, 741, 765, 799, 830, 832, 850, 905, 917, 945, 951, 960, 963, 970, 972, 1033, 1066, 1088, 1107, 1144, 1157, 1199, 1214, 1219, 1274, 1291, 1306, 1338, 1354, 1369, 1398, 1419, 1448, 1452, 1472, 1559, 1633, 1658, 1675, 1778, 2240, 2242, 2251, 2920, 3015, 3021, 3045, 3059, 3085, 3162, 3166, 3180, 3183, 3564, 3665
Zero-point energy: 141.7 kcal/mol
Entropy at 298.15 K (vibrations below 60 cm^-1 counted as 60): 498.2 J/(mol K)
Rotational constants (GHz): 1.123, 0.394, 0.334

28
Nc1ccc([C@@H](C[SiH3])CC=O)cc1
H 2.5215 2.1492 -3.6500
C -0.4139 -2.1966 1.0937
H -1.2549 -2.4617 0.4451
C -0.2180 -0.6836 1.1610
H -0.8638 -3.9376 2.3821
H 2.1402 0.6086 0.7273
H -1.3451 -0.7539 -1.3418
Si -1.3576 1.8942 1.6812
N 1.8617 1.3968 -3.7581
H -1.8609 -0.3486 2.5253
C 1.3406 0.9195 -2.5523
H 3.0251 1.5308 -1.3714
H -2.3062 -0.2026 0.8325
C -1.5211 0.0298 1.5591
C 2.0650 1.0310 -1.3670
C 0.3341 -0.1491 -0.1395
C 0.1091 0.2606 -2.5214
H -2.5602 2.4547 2.3324
C -0.3809 -0.2608 -1.3337
H -0.4646 0.1594 -3.4340
C 1.5636 0.5028 -0.1830
H -0.1727 2.2392 2.4956
H -1.2124 2.5214 0.3526
C -0.6306 -2.8580 2.4262
H 0.4612 -2.6829 0.6481
H 0.5208 -0.4876 1.9416
O -0.5427 -2.3008 3.4939
H 1.1627 1.6258 -4.4452

**Nc1ccc(C[C@@H](CC=O)C2CCC2)cc1, C14H19NO**

Vibrational wavenumbers, cm⁻¹: 34, 54, 61, 70, 81, 106, 136, 146, 176, 202, 268, 277, 327, 334, 376, 400, 418, 427, 461, 499, 531, 601, 636, 645, 653, 728, 753, 786, 792, 815, 834, 851, 852, 899, 915, 932, 942, 956, 966, 982, 992, 1035, 1039, 1042, 1062, 1088, 1107, 1122, 1146, 1175, 1202, 1205, 1210, 1228, 1238, 1245, 1258, 1267, 1271, 1292, 1295, 1304, 1313, 1342, 1356, 1363, 1387, 1412, 1423, 1471, 1474, 1481, 1489, 1491, 1516, 1561, 1632, 1657, 1675, 1777, 2900, 2984, 3029, 3033, 3044, 3045, 3056, 3069, 3076, 3109, 3111, 3112, 3131, 3164, 3168, 3180, 3185, 3565, 3667
Zero-point energy: 190.4 kcal/mol
Entropy at 298.15 K (vibrations below 60 cm^-1 counted as 60): 529.9 J/(mol K)
Rotational constants (GHz): 0.657, 0.363, 0.261

35
Nc1ccc(C[C@@H](CC=O)C2CCC2)cc1
C -2.7623 -0.3881 -0.6058
H -4.0532 -1.6975 -1.9301
C 0.8705 0.1272 -2.0385
C -1.8010 -1.5604 -2.1342
H 2.4561 1.5415 0.1957
C -3.1295 -1.6856 -1.3571
C 1.9058 1.0566 0.9922
H 1.0169 1.7774 -3.4971
H -0.0059 -0.6687 3.8564
C -1.2894 -0.6187 -1.0182
C -0.4543 0.5820 -1.4153
H 2.1612 -1.3783 4.6815
C 1.9299 -0.1281 3.1007
H -1.0182 1.1252 -2.1852
C 0.5134 0.9873 0.9261
H -1.2336 0.3011 1.9640
C -0.1521 0.3568 1.9772
C 2.6055 0.5091 2.0594
C 1.5824 1.2755 -2.6877
N 2.6274 -0.6227 4.2078
H -3.1686 0.4916 -1.1084
O 2.6784 1.6799 -2.3790
H -0.7716 -1.1971 -0.2497
H 1.5206 -0.3328 -1.2954
H -1.2285 1.8913 0.0964
H -2.9981 -0.3292 0.4549
H 3.6852 0.5827 2.0897
H 0.2757 2.4467 -0.6086
H -3.1146 -2.5445 -0.6882
H -1.9404 -1.0104 -3.0670
C -0.2449 1.5589 -0.2424
H -1.2399 -2.4700 -2.3374
H 0.6532 -0.6079 -2.8196
C 0.5373 -0.1941 3.0492
H 3.5867 -0.8569 4.0136

**Nc1ccc(C[C@@H](CCl)CC=O)cc1, C11H14ClNO**

Vibrational wavenumbers, cm⁻¹: 32, 43, 48, 65, 117, 144, 160, 214, 221, 260, 270, 315, 342, 404, 410, 417, 500, 508, 549, 634, 652, 686, 704, 730, 742, 788, 832, 834, 849, 872, 901, 927, 953, 972, 984, 1034, 1040, 1087, 1093, 1140, 1147, 1180, 1199, 1218, 1238, 1247, 1284, 1305, 1319, 1340, 1356, 1370, 1380, 1404, 1422, 1451, 1472, 1492, 1493, 1560, 1633, 1657, 1675, 1778, 2929, 3022, 3030, 3033, 3063, 3083, 3106, 3160, 3168, 3174, 3178, 3184, 3567, 3669
Zero-point energy: 145.0 kcal/mol
Entropy at 298.15 K (vibrations below 60 cm^-1 counted as 60): 499.0 J/(mol K)
Rotational constants (GHz): 1.144, 0.301, 0.266

28
Nc1ccc(C[C@@H](CCl)CC=O)cc1
C -1.3054 3.0570 0.5359
C -0.0373 -0.7196 -1.1500
H 1.7810 -0.8465 -0.0147
C -1.7749 0.7638 -0.0679
H -1.1814 5.0621 0.8199
H -2.4670 -0.0684 -0.0899
H 1.6981 -2.5795 -1.8944
C -0.4936 0.5992 -0.5903
H -0.9040 -1.3474 -1.3658
C 0.9077 -1.4776 -0.2087
H -3.1796 2.0723 0.8906
H 2.8754 -4.3834 -0.6231
H 0.4847 -0.5589 -2.0964
H 1.3762 1.5962 -0.9375
N -1.6857 4.2551 1.1469
H 0.9934 -2.2093 1.8255
H -0.0403 -0.7813 1.6013
C -0.0181 2.9009 0.0171
H 0.6747 3.7322 0.0484
C -2.1798 1.9714 0.4879
O 3.1313 -2.9760 0.7815
C 0.3743 1.6904 -0.5358
C 2.5511 -3.4259 -0.1776
Cl -1.1608 -2.7700 1.0794
C 1.3878 -2.7652 -0.8605
H 0.5773 -3.4971 -0.9265
H -2.6780 4.4219 1.1437
C 0.2929 -1.7163 1.1609

**Nc1ccc(C[C@@H](N)CC=O)cc1, C10H14N2O**

Vibrational wavenumbers, cm⁻¹: 36, 48, 63, 108, 152, 172, 194, 268, 295, 311, 314, 340, 403, 415, 420, 439, 510, 557, 643, 653, 686, 730, 746, 798, 828, 831, 846, 861, 908, 946, 958, 971, 973, 1031, 1035, 1067, 1102, 1137, 1145, 1198, 1200, 1237, 1250, 1265, 1304, 1329, 1333, 1347, 1358, 1392, 1419, 1430, 1450, 1471, 1494, 1560, 1632, 1657, 1658, 1676, 1775, 2929, 2983, 3020, 3024, 3063, 3078, 3163, 3165, 3180, 3182, 3498, 3566, 3583, 3667
Zero-point energy: 143.6 kcal/mol
Entropy at 298.15 K (vibrations below 60 cm^-1 counted as 60): 471.0 J/(mol K)
Rotational constants (GHz): 1.656, 0.373, 0.352

27
Nc1ccc(C[C@@H](N)CC=O)cc1
O -3.6658 1.1663 1.6126
H -3.5073 -0.7580 2.1484
H 3.1353 1.3996 1.0498
C 0.5964 0.0160 -0.7473
C -1.7909 0.8249 -0.4898
C -2.1769 -0.3119 0.4393
H 1.0953 2.0212 -0.1638
H 4.5148 -1.9162 1.0752
N -2.9616 1.2081 -1.2758
C -0.6777 0.3984 -1.4473
C 2.5420 0.6328 0.5680
H -0.4882 1.2277 -2.1346
H -1.4142 1.6494 0.1288
H 4.7619 -0.3249 1.4714
C 2.9504 -0.7007 0.6404
C 2.1714 -1.6705 0.0105
H -2.5841 -1.1480 -0.1391
H -1.3019 -0.6995 0.9711
H 2.4718 -2.7096 0.0548
H -2.6997 1.8964 -1.9701
C -3.1945 0.0610 1.4763
H -3.6421 1.6461 -0.6677
C 1.3859 0.9788 -0.1166
C 1.0143 -1.3107 -0.6701
H 0.4268 -2.0805 -1.1545
H -1.0427 -0.4356 -2.0500
N 4.0813 -1.0606 1.3801

**O=CC[C@@H](Br)CB(O)O, C4H8BBrO3**

Vibrational wavenumbers, cm⁻¹: 63, 75, 114, 156, 169, 188, 258, 275, 360, 418, 457, 542, 600, 629, 666, 785, 799, 848, 870, 960, 1001, 1039, 1054, 1109, 1132, 1188, 1200, 1235, 1290, 1318, 1357, 1416, 1424, 1450, 1467, 1491, 1759, 2967, 3018, 3068, 3093, 3105, 3132, 3696, 3848
Zero-point energy: 81.6 kcal/mol
Entropy at 298.15 K (vibrations below 60 cm^-1 counted as 60): 420.5 J/(mol K)
Rotational constants (GHz): 1.382, 0.816, 0.567

17
O=CC[C@@H](Br)CB(O)O
C 1.1424 0.4819 0.2593
C -0.1488 1.1980 -0.1216
O -1.1630 -1.3063 1.6651
H 0.4481 -1.0198 2.8157
H -1.6792 0.6314 -3.0613
H 1.9515 -1.3960 0.9256
O -1.7391 -0.6372 -1.0504
H 0.5878 -1.5509 -0.2004
Br 2.4086 0.5486 -1.2335
O -1.1035 1.1146 -2.4639
H 1.6575 1.0220 1.0505
C 0.0274 -1.1228 1.8025
C 0.9800 -0.9899 0.6465
B -1.0327 0.5078 -1.2487
H 0.1030 2.2121 -0.4286
H -0.7507 1.2840 0.7901
H -1.6891 -0.9775 -0.1469